Computed conformers (isolated molecules, atoms numbered as in the SMILES, hydrogens last, machine-learned potential, ±0.1 kcal/mol)

CP(C)c1cc2ccc(NN)c(C(C)(C)C)c2[nH]1

conformer,shape,energy above the lowest (kcal/mol)
1,C1-P2-C4-C5 -130°; C8-C9-N10-N11 -36°; C9-N10-N11-H29 -28°; C9-C12-C13-C14 -66°,0.00
2,C1-P2-C4-C5 15°; C8-C9-N10-N11 -35°; C9-N10-N11-H29 89°; C9-C12-C13-C14 177°,0.18
3,C1-P2-C4-C5 19°; C8-C9-N10-N11 37°; C9-N10-N11-H29 28°; C9-C12-C13-C14 -59°,0.18
4,C1-P2-C4-C5 -129°; C8-C9-N10-N11 -69°; C9-N10-N11-H29 -85°; C9-C12-C13-C14 180°,0.66
5,C1-P2-C4-C5 22°; C8-C9-N10-N11 68°; C9-N10-N11-H29 85°; C9-C12-C13-C14 -61°,0.77

CP(C)c1cc2nc[nH]c2cc1CCO

conformer,shape,energy above the lowest (kcal/mol)
1,C1-P2-C4-C5 45°; C11-C12-C13-C14 96°; C12-C13-C14-O15 -61°; C13-C14-O15-H30 57°,0.00
2,C1-P2-C4-C5 -50°; C11-C12-C13-C14 -98°; C12-C13-C14-O15 -180°; C13-C14-O15-H30 67°,0.71
3,C1-P2-C4-C5 -96°; C11-C12-C13-C14 -91°; C12-C13-C14-O15 178°; C13-C14-O15-H30 170°,1.21
4,C1-P2-C4-C5 -97°; C11-C12-C13-C14 -89°; C12-C13-C14-O15 68°; C13-C14-O15-H30 -169°,1.21
5,C1-P2-C4-C5 53°; C11-C12-C13-C14 95°; C12-C13-C14-O15 -67°; C13-C14-O15-H30 172°,1.47

CP(C)c1cc2sccc2nc1Oc1ccnnc1

conformer,shape,energy above the lowest (kcal/mol)
1,C1-P2-C4-C5 -11°; N11-C12-O13-C14 19°; C12-O13-C14-C15 -136°,0.00
2,C1-P2-C4-C5 -11°; N11-C12-O13-C14 -21°; C12-O13-C14-C15 -43°,0.01
3,C1-P2-C4-C5 -128°; N11-C12-O13-C14 17°; C12-O13-C14-C15 -129°,0.55
4,C1-P2-C4-C5 -127°; N11-C12-O13-C14 -23°; C12-O13-C14-C15 137°,0.56
5,C1-P2-C4-C5 129°; N11-C12-O13-C14 -24°; C12-O13-C14-C15 -42°,0.57

CP(C)c1cc[nH]c1N[C@H]1Cc2ncnnc2C1

conformer,shape,energy above the lowest (kcal/mol)
1,C1-P2-C4-C5 -49°; N7-C8-N9-C10 -107°; C8-N9-C10-C11 66°,0.00
2,C1-P2-C4-C5 -49°; N7-C8-N9-C10 -77°; C8-N9-C10-C11 -178°,0.76
3,C1-P2-C4-C5 -49°; N7-C8-N9-C10 -102°; C8-N9-C10-C11 65°,1.13
4,C1-P2-C4-C5 -48°; N7-C8-N9-C10 -97°; C8-N9-C10-C11 69°,1.16
5,C1-P2-C4-C5 -45°; N7-C8-N9-C10 -88°; C8-N9-C10-C11 -51°,1.34